Reaction energies (computed, isolated molecules, 298.15 K, ±1 kcal/mol)

| reaction | reaction enthalpy (kcal/mol) |
| --- | --- |
| O=[N+]([O-])C=Cc1cccc(-c2ccc(Cl)cc2)c1 + O -> O=[N+]([O-])C(O)Cc1cccc(-c2ccc(Cl)cc2)c1 | -13.3 |
| O=[N+]([O-])C=Cc1cccc(-c2ccc(Cl)cc2)c1 + Cl -> O=[N+]([O-])C(Cl)Cc1cccc(-c2ccc(Cl)cc2)c1 | -10.0 |
| O=[N+]([O-])C=Cc1cccc(-c2ccc(Cl)cc2)c1 + ClCl -> O=[N+]([O-])C=Cc1cccc(-c2ccc(Cl)cc2Cl)c1 + Cl | -27.1 |
| O=[N+]([O-])C=Cc1cccc(-c2ccc(Cl)cc2)c1 + O[N+](=O)[O-] -> O=[N+]([O-])C=Cc1cccc(-c2ccc(Cl)cc2[N+](=O)[O-])c1 + O | -24.2 |